Calculated conformers (gas phase, atoms numbered as in the SMILES, hydrogens last, from a machine-learned potential, ±0.004 eV)

**C=C(C)[C@H](CN)COc1ccccc1**

| conformer | shape | energy above the lowest (eV) |
| --- | --- | --- |
| 1 | C1-C2-C4-C5 -102°; C2-C4-C5-N6 66°; C4-C5-N6-H23 -60°; C2-C4-C7-O8 -56°; C4-C7-O8-C9 179° | 0.000 |
| 2 | C1-C2-C4-C5 -103°; C2-C4-C5-N6 176°; C4-C5-N6-H23 174°; C2-C4-C7-O8 -55°; C4-C7-O8-C9 179° | 0.020 |
| 3 | C1-C2-C4-C5 -109°; C2-C4-C5-N6 -179°; C4-C5-N6-H23 -162°; C2-C4-C7-O8 79°; C4-C7-O8-C9 -178° | 0.020 |
| 4 | C1-C2-C4-C5 -105°; C2-C4-C5-N6 66°; C4-C5-N6-H23 -176°; C2-C4-C7-O8 -50°; C4-C7-O8-C9 -73° | 0.028 |
| 5 | C1-C2-C4-C5 8°; C2-C4-C5-N6 171°; C4-C5-N6-H23 -76°; C2-C4-C7-O8 59°; C4-C7-O8-C9 174° | 0.041 |

**C=C(C)C[C@H](CN)C(F)F**

| conformer | shape | energy above the lowest (eV) |
| --- | --- | --- |
| 1 | C1-C2-C4-C5 114°; C2-C4-C5-C6 -63°; C4-C5-C6-N7 -67°; C5-C6-N7-H21 153°; C4-C5-C8-F9 -67° | 0.000 |
| 2 | C1-C2-C4-C5 122°; C2-C4-C5-C6 -63°; C4-C5-C6-N7 157°; C5-C6-N7-H21 -174°; C4-C5-C8-F9 -64° | 0.024 |
| 3 | C1-C2-C4-C5 120°; C2-C4-C5-C6 -54°; C4-C5-C6-N7 -57°; C5-C6-N7-H21 60°; C4-C5-C8-F9 -178° | 0.036 |
| 4 | C1-C2-C4-C5 -5°; C2-C4-C5-C6 -74°; C4-C5-C6-N7 152°; C5-C6-N7-H21 -173°; C4-C5-C8-F9 59° | 0.044 |
| 5 | C1-C2-C4-C5 -124°; C2-C4-C5-C6 -176°; C4-C5-C6-N7 172°; C5-C6-N7-H21 -74°; C4-C5-C8-F9 48° | 0.052 |

**C=C(C)C[C@H](CN)Oc1ccccc1**

| conformer | shape | energy above the lowest (eV) |
| --- | --- | --- |
| 1 | C1-C2-C4-C5 104°; C2-C4-C5-C6 -73°; C4-C5-C6-N7 -60°; C5-C6-N7-H25 179°; C4-C5-O8-C9 -77° | 0.000 |
| 2 | C1-C2-C4-C5 -120°; C2-C4-C5-C6 179°; C4-C5-C6-N7 179°; C5-C6-N7-H25 66°; C4-C5-O8-C9 -110° | 0.001 |
| 3 | C1-C2-C4-C5 -116°; C2-C4-C5-C6 48°; C4-C5-C6-N7 58°; C5-C6-N7-H25 -84°; C4-C5-O8-C9 -75° | 0.017 |
| 4 | C1-C2-C4-C5 121°; C2-C4-C5-C6 -56°; C4-C5-C6-N7 -56°; C5-C6-N7-H25 66°; C4-C5-O8-C9 -158° | 0.023 |
| 5 | C1-C2-C4-C5 -116°; C2-C4-C5-C6 48°; C4-C5-C6-N7 62°; C5-C6-N7-H25 164°; C4-C5-O8-C9 -156° | 0.034 |

**C=C(C)C[C@H](CN)S(C)(=O)=O**

| conformer | shape | energy above the lowest (eV) |
| --- | --- | --- |
| 1 | C1-C2-C4-C5 124°; C2-C4-C5-C6 -63°; C4-C5-C6-N7 156°; C5-C6-N7-H22 70°; C4-C5-S8-C9 -74°; hydrogen bond N7-H···O11 2.23 Å | 0.000 |
| 2 | C1-C2-C4-C5 -5°; C2-C4-C5-C6 -74°; C4-C5-C6-N7 152°; C5-C6-N7-H22 -173°; C4-C5-S8-C9 -74°; hydrogen bond N7-H···O11 2.27 Å | 0.010 |
| 3 | C1-C2-C4-C5 -9°; C2-C4-C5-C6 -74°; C4-C5-C6-N7 161°; C5-C6-N7-H22 169°; C4-C5-S8-C9 -168° | 0.044 |
| 4 | C1-C2-C4-C5 -125°; C2-C4-C5-C6 -164°; C4-C5-C6-N7 -51°; C5-C6-N7-H22 179°; C4-C5-S8-C9 -73° | 0.045 |
| 5 | C1-C2-C4-C5 -8°; C2-C4-C5-C6 -76°; C4-C5-C6-N7 160°; C5-C6-N7-H22 56°; C4-C5-S8-C9 -71°; hydrogen bond N7-H···O11 2.26 Å | 0.060 |

**C=C(C)C[C@H](CN)[S@](C)=O**

| conformer | shape | energy above the lowest (eV) |
| --- | --- | --- |
| 1 | C1-C2-C4-C5 119°; C2-C4-C5-C6 -67°; C4-C5-C6-N7 159°; C5-C6-N7-H21 67°; C4-C5-S8-C9 -85°; hydrogen bond N7-H···O10 2.15 Å | 0.000 |
| 2 | C1-C2-C4-C5 -110°; C2-C4-C5-C6 -175°; C4-C5-C6-N7 162°; C5-C6-N7-H21 71°; C4-C5-S8-C9 -99°; hydrogen bond N7-H···O10 2.12 Å | 0.011 |
| 3 | C1-C2-C4-C5 13°; C2-C4-C5-C6 -167°; C4-C5-C6-N7 -179°; C5-C6-N7-H21 83°; C4-C5-S8-C9 -143°; hydrogen bond N7-H···O10 2.25 Å | 0.030 |
| 4 | C1-C2-C4-C5 118°; C2-C4-C5-C6 -67°; C4-C5-C6-N7 164°; C5-C6-N7-H21 -65°; C4-C5-S8-C9 -79°; hydrogen bond N7-H···O10 2.17 Å | 0.045 |
| 5 | C1-C2-C4-C5 -10°; C2-C4-C5-C6 -73°; C4-C5-C6-N7 178°; C5-C6-N7-H21 84°; C4-C5-S8-C9 -141° | 0.046 |

**C=C(C)C[C@H](CN)c1ccc(C#N)cc1**

| conformer | shape | energy above the lowest (eV) |
| --- | --- | --- |
| 1 | C1-C2-C4-C5 -120°; C2-C4-C5-C6 179°; C4-C5-C6-N7 174°; C5-C6-N7-H26 -176°; C4-C5-C8-C9 57° | 0.000 |
| 2 | C1-C2-C4-C5 121°; C2-C4-C5-C6 -59°; C4-C5-C6-N7 175°; C5-C6-N7-H26 -175°; C4-C5-C8-C9 59° | 0.009 |
| 3 | C1-C2-C4-C5 -126°; C2-C4-C5-C6 179°; C4-C5-C6-N7 -65°; C5-C6-N7-H26 166°; C4-C5-C8-C9 -139° | 0.024 |
| 4 | C1-C2-C4-C5 121°; C2-C4-C5-C6 -55°; C4-C5-C6-N7 -51°; C5-C6-N7-H26 -161°; C4-C5-C8-C9 65° | 0.033 |
| 5 | C1-C2-C4-C5 -115°; C2-C4-C5-C6 -175°; C4-C5-C6-N7 64°; C5-C6-N7-H26 -170°; C4-C5-C8-C9 -119° | 0.039 |